Enthalpies of homolysis of C#CC(O)C(O)CC=C (computed, gas phase, 298.15 K, ±0.5 kcal/mol)

bond  radicals formed            enthalpy of homolysis (kcal/mol)
C-C   [C]#C + C=CCC(O)[CH]O      119.0
C-O   C#C[CH]C(O)CC=C + [OH]     84.1
C-C   C#C[CH]O + C=CC[CH]O       72.9
C-O   C#CC(O)[CH]CC=C + [OH]     98.7
C-C   C#CC(O)[CH]O + [CH2]C=C    73.1
C-C   C#CC(O)C([CH2])O + [CH]=C  101.6
C-H   [C]#CC(O)C(O)CC=C + [H]    133.2
C-H   C#C[C](O)C(O)CC=C + [H]    83.3
O-H   C#CC([O])C(O)CC=C + [H]    106.4
C-H   C#CC(O)[C](O)CC=C + [H]    95.5
O-H   C#CC(O)C([O])CC=C + [H]    107.7
C-H   C#CC(O)C(O)[CH]C=C + [H]   87.9
C-H   C#CC(O)C(O)C[C]=C + [H]    107.9
C-H   [CH]=CCC(O)C(O)C#C + [H]   111.3